# Conformers (calculated, isolated molecules, atoms numbered as in the SMILES, hydrogens last, machine-learned potential, ±0.4 kJ/mol)

## CC(=O)N[C@@H]1NC[C@@H](S(=O)(=O)Nc2nn[nH]n2)N1

conformer: shape | relative energy (kJ/mol)
1: C1-C2-N4-C5 178°; C2-N4-C5-N6 -145°; C7-C8-S9-O10 49°; C8-S9-N12-C13 -93°; S9-N12-C13-N14 -106°; hydrogen bond N16-H···O3 2.25 Å; hydrogen bond N18-H···N17 2.10 Å | 0.0
2: C1-C2-N4-C5 174°; C2-N4-C5-N6 169°; C7-C8-S9-O10 51°; C8-S9-N12-C13 60°; S9-N12-C13-N14 -180°; hydrogen bond N18-H···O3 2.11 Å | 5.7
3: C1-C2-N4-C5 -171°; C2-N4-C5-N6 -65°; C7-C8-S9-O10 -67°; C8-S9-N12-C13 70°; S9-N12-C13-N14 0°; hydrogen bond N6-H···O3 2.28 Å | 9.8
4: C1-C2-N4-C5 173°; C2-N4-C5-N6 -93°; C7-C8-S9-O10 61°; C8-S9-N12-C13 86°; S9-N12-C13-N14 137° | 18.3
5: C1-C2-N4-C5 -179°; C2-N4-C5-N6 -126°; C7-C8-S9-O10 179°; C8-S9-N12-C13 94°; S9-N12-C13-N14 -38°; hydrogen bond N18-H···N14 2.22 Å | 19.7

## CC(=O)N[C@@H]1NC[C@@H]2CCC[C@@H]21

1: C1-C2-N4-C5 -177°; C2-N4-C5-N6 -168° | 0.0
2: C1-C2-N4-C5 -179°; C2-N4-C5-N6 -63° | 2.7
3: C1-C2-N4-C5 174°; C2-N4-C5-N6 180° | 8.4
4: C1-C2-N4-C5 175°; C2-N4-C5-N6 -171° | 9.7
5: C1-C2-N4-C5 12°; C2-N4-C5-N6 -162° | 10.3